Isomers (calculated, isolated molecules, 298.15 K)

C12H13N5O5 (±4 kJ/mol)

isomer,ΔH relative to the lowest isomer listed (kJ/mol)
COc1cc(NC(=O)N(CN)c2ncon2)ccc1C(=O)O,0.0
NN[C@@H](OC(=O)c1nnon1)[C@@H](O)c1ccc2c(c1)CCO2,345.7
O=CNC(=O)c1nccc(Oc2nnno2)c1CCCCO,179.3
COC(=O)n1cnc(OC(=O)[C@@H]2N[C@H](C=O)NC[C@@H]2C#N)c1,47.5

C8H15O3P (±2 kJ/mol)

isomer,ΔH relative to the lowest isomer listed (kJ/mol)
C=C[C@@H](CO)OC(=O)CP(C)C,266.1
CP(C)(=O)[C@@H]1CCC[C@H]1C(=O)O,0.0
COC[C@@H](O)/C=C/C(=O)P(C)C,358.3
C=CC/C=C/CP(=O)(OC)OC,115.7

C7H11NO3 (±0.9 kJ/mol)

isomer,ΔH relative to the lowest isomer listed (kJ/mol)
CN(C)COC(=O)/C=C/C=O,0.0
CN(C)COC(=O)/C=C\C=O,9.2

C12H14N2OS (±1.1 kJ/mol)

isomer,ΔH relative to the lowest isomer listed (kJ/mol)
c1ccc(/N=N/[C@@H]2CO[C@@H]3SCC[C@@H]32)cc1,11.7
c1ccc(/N=N/[C@@H]2CO[C@H]3SCC[C@H]23)cc1,57.9
c1ccc(/N=N/[C@@H]2CO[C@H]3SCC[C@@H]23)cc1,0.0
c1ccc(/N=N/[C@@H]2CO[C@@H]3SCC[C@H]32)cc1,58.2